# Reaction thermochemistry (calculated, gas phase, 298.15 K, ±0.03 eV)

reaction: type | reaction enthalpy (eV) | ΔG (eV) | log10 K
- C=CC(O)SC#N + O (water) ⇌ CC(O)C(O)SC#N: addition of water to the C=C bond | -0.611 | -0.114 | 1.9
- C=CC(SC#N)B(O)O + O (water) ⇌ N#CSC(CCO)B(O)O: addition of water to the C=C bond | -0.429 | 0.061 | -1.0
- C=CC(SC#N)C(=O)O + C (methane) ⇌ C=CC(C)SC#N + O=CO (formic acid): exchange of groups with methane | 0.176 | 0.107 | -1.8
- C=CC(SC#N)C(C)=O + ClCl (chlorine) ⇌ C=CC(SC#N)C(=O)CCl + Cl (hydrogen chloride): chlorination of a saturated carbon | -1.029 | -0.988 | 16.7